Computed conformers (gas phase, atoms numbered as in the SMILES, hydrogens last, machine-learned potential, ±0.1 kcal/mol):

**CS(=O)(=O)[C@H]1CC[C@H](NC(=O)n2cnnn2)[C@H]1Cl**

conformer,shape,ΔE (kcal/mol)
1,C1-S2-C5-C6 165°; C7-C8-N9-C10 -56°; C8-N9-C10-O11 0°; N9-C10-N12-C13 179°,0.00
2,C1-S2-C5-C6 171°; C7-C8-N9-C10 133°; C8-N9-C10-O11 -2°; N9-C10-N12-C13 179°,2.45
3,C1-S2-C5-C6 -53°; C7-C8-N9-C10 171°; C8-N9-C10-O11 4°; N9-C10-N12-C13 -178°,2.50
4,C1-S2-C5-C6 -164°; C7-C8-N9-C10 175°; C8-N9-C10-O11 5°; N9-C10-N12-C13 -179°,2.85
5,C1-S2-C5-C6 54°; C7-C8-N9-C10 -56°; C8-N9-C10-O11 2°; N9-C10-N12-C13 -180°,3.13

**NC(=O)[C@H]1CCCOCC1**

conformer,shape,ΔE (kcal/mol)
1,H11-N1-C2-O3 -159°; N1-C2-C4-C5 -101°; hydrogen bond N1-H···O8 2.05 Å,0.00
2,H11-N1-C2-O3 -169°; N1-C2-C4-C5 63°,0.96
3,H11-N1-C2-O3 5°; N1-C2-C4-C5 101°,1.00
4,H11-N1-C2-O3 -174°; N1-C2-C4-C5 108°,1.46
5,H11-N1-C2-O3 176°; N1-C2-C4-C5 85°,1.77

**CC(=O)Oc1cccnc1CF**

conformer,shape,ΔE (kcal/mol)
1,C1-C2-O4-C5 173°; C2-O4-C5-C6 125°; N9-C10-C11-F12 146°,0.00
2,C1-C2-O4-C5 171°; C2-O4-C5-C6 71°; N9-C10-C11-F12 -121°,0.39
3,C1-C2-O4-C5 0°; C2-O4-C5-C6 -87°; N9-C10-C11-F12 112°,4.14

**O=C1CC[C@H](Cl)C[C@H]1O**

conformer,shape,ΔE (kcal/mol)
1,C7-C8-O9-H18 125°; hydrogen bond O9-H···O1 2.03 Å,0.00
2,C7-C8-O9-H18 -170°,4.23
3,C7-C8-O9-H18 -180°,7.47
4,C7-C8-O9-H18 42°,7.52

**C[Si](C)(C)c1cncc([C@H](CO[C@H]2CCOO2)Cn2ncnn2)c1**

conformer,shape,ΔE (kcal/mol)
1,C1-Si2-C5-C6 14°; C8-C9-C10-C11 -118°; C9-C10-C11-O12 -69°; C10-C11-O12-C13 -176°; C11-O12-C13-C14 -179°,0.00
2,C1-Si2-C5-C6 -4°; C8-C9-C10-C11 54°; C9-C10-C11-O12 52°; C10-C11-O12-C13 92°; C11-O12-C13-C14 -169°,1.96
3,C1-Si2-C5-C6 -28°; C8-C9-C10-C11 67°; C9-C10-C11-O12 -67°; C10-C11-O12-C13 -162°; C11-O12-C13-C14 -173°,2.38
4,C1-Si2-C5-C6 27°; C8-C9-C10-C11 -111°; C9-C10-C11-O12 178°; C10-C11-O12-C13 178°; C11-O12-C13-C14 -68°,3.75
5,C1-Si2-C5-C6 -115°; C8-C9-C10-C11 65°; C9-C10-C11-O12 61°; C10-C11-O12-C13 -176°; C11-O12-C13-C14 -177°,3.88

**C[Si](C)(C)c1cncc([C@H](CO[C@@H]2CCOO2)Cn2ncnn2)c1**

conformer,shape,ΔE (kcal/mol)
1,C1-Si2-C5-C6 -44°; C8-C9-C10-C11 -143°; C9-C10-C11-O12 55°; C10-C11-O12-C13 -161°; C11-O12-C13-C14 177°,0.00
2,C1-Si2-C5-C6 -81°; C8-C9-C10-C11 -125°; C9-C10-C11-O12 -174°; C10-C11-O12-C13 -81°; C11-O12-C13-C14 -174°,0.14
3,C1-Si2-C5-C6 -142°; C8-C9-C10-C11 -101°; C9-C10-C11-O12 -61°; C10-C11-O12-C13 -158°; C11-O12-C13-C14 180°,0.36
4,C1-Si2-C5-C6 -173°; C8-C9-C10-C11 -140°; C9-C10-C11-O12 57°; C10-C11-O12-C13 -152°; C11-O12-C13-C14 172°,0.39
5,C1-Si2-C5-C6 180°; C8-C9-C10-C11 70°; C9-C10-C11-O12 -70°; C10-C11-O12-C13 173°; C11-O12-C13-C14 173°,2.16